**Reaction enthalpies from bond strengths (calculated, isolated molecules, 298.15 K, bond dissociation enthalpies in kJ/mol, ±2 kJ/mol)**

COC(=O)CC(=O)CC=O + BrBr -> COC(=O)CC(=O)CBr + O=CBr; broken C-C in COC(=O)CC(=O)CC=O 322.2, Br-Br in BrBr 192.5; formed C-Br in COC(=O)CC(=O)CBr 265.0, C-Br in O=CBr 283.1; ΔH 514.7 - 548.1 = -33.4 kJ/mol

COC(=O)CC(=O)CCO + O -> COC(=O)CC(=O)C(O)CO + [H][H]; broken C-H in COC(=O)CC(=O)CCO 392.6, O-H in O 496.4; formed C-O in COC(=O)CC(=O)C(O)CO 376.5, H-H in [H][H] 435.4; ΔH 889.0 - 811.9 = 77.1 kJ/mol

COC(=O)CC(=O)CF + N -> COC(=O)CN + O=CCF; broken C-C in COC(=O)CC(=O)CF 336.2, N-H in N 448.6; formed C-N in COC(=O)CN 344.8, C-H in O=CCF 376.6; ΔH 784.8 - 721.4 = 63.4 kJ/mol